A relaxed molecule, calculated positions (Å). Atoms in the order of the SMILES, hydrogens last

atom,x (Å),y (Å),z (Å)
C1,-0.796,-3.693,2.270
C2,-0.485,-2.594,1.880
C3,-0.113,-1.306,1.435
C4,0.465,-0.250,2.071
C5,0.594,0.778,1.094
C6,0.085,0.276,-0.070
C7,-0.050,0.854,-1.395
C8,-0.583,0.161,-2.411
C9,0.441,2.263,-1.545
O10,-0.352,-0.999,0.127
H11,-1.070,-4.660,2.612
H12,0.758,-0.224,3.105
H13,1.009,1.761,1.231
H14,-0.675,0.608,-3.390
H15,-0.933,-0.851,-2.277
H16,1.499,2.336,-1.291
H17,0.308,2.604,-2.568
H18,-0.101,2.937,-0.882

Bonds of each atom but hydrogen, with their lengths:
C1: C2 1.207, H11 1.062
C2: C1 1.207, C3 1.413
C3: C2 1.413, C4 1.362, O10 1.365
C4: C3 1.362, C5 1.424, H12 1.075
C5: C4 1.424, C6 1.366, H13 1.076
C6: C5 1.366, C7 1.452, O10 1.362
C7: C6 1.452, C8 1.340, C9 1.500
C8: C7 1.340, H14 1.080, H15 1.079
C9: C7 1.500, H16 1.091, H17 1.087, H18 1.090
O10: C3 1.365, C6 1.362

Double bond: C7=C8
Triple bond: C1#C2
Aromatic bonds: C3:C4, C3:O10, C4:C5, C5:C6, C6:O10

SMILES: C#Cc1ccc(C(=C)C)o1